# Deprotonation enthalpy by substituent (calculated, gas phase, 298.15 K, ±2 kJ/mol)

| substituent | molecule | product | deprotonation enthalpy (kJ/mol) |
| --- | --- | --- | --- |
| nitro | O=C(CS)NC[N+](=O)[O-] | O=C(CS)N[CH-][N+](=O)[O-] | 1431.5 |
| formyl | O=CCNC(=O)CS | O=C[CH-]NC(=O)CS | 1449.2 |
| acetyl | CC(=O)CNC(=O)CS | CC(=O)[CH-]NC(=O)CS | 1460.5 |
| carboxy | O=C(O)CNC(=O)CS | O=C(O)[CH-]NC(=O)CS | 1475.7 |
| methoxycarbonyl | COC(=O)CNC(=O)CS | COC(=O)[CH-]NC(=O)CS | 1481.5 |
| cyano | N#CCNC(=O)CS | N#C[CH-]NC(=O)CS | 1484.5 |
| methylsulfonyl | CS(=O)(=O)CNC(=O)CS | CS(=O)(=O)[CH-]NC(=O)CS | 1489.9 |
| carbamoyl | NC(=O)CNC(=O)CS | NC(=O)[CH-]NC(=O)CS | 1503.4 |

| substituent | molecule | product | deprotonation enthalpy (kJ/mol) |
| --- | --- | --- | --- |
| methylsulfonyl | CN(CC1CC1)C(=O)CS(C)(=O)=O | CN(CC1CC1)C(=O)[CH-]S(C)(=O)=O | 1456.7 |
| methoxycarbonyl | COC(=O)CC(=O)N(C)CC1CC1 | COC(=O)[CH-]C(=O)N(C)CC1CC1 | 1470.8 |
| acetamido | CC(=O)NCC(=O)N(C)CC1CC1 | CC(=O)N[CH-]C(=O)N(C)CC1CC1 | 1515.1 |
| hydroxymethyl | CN(CC1CC1)C(=O)CCO | CN(CC1CC1)C(=O)[CH-]CO | 1536.1 |
| isopropyl | CC(C)CC(=O)N(C)CC1CC1 | CC(C)[CH-]C(=O)N(C)CC1CC1 | 1557.4 |
| ethyl | CCCC(=O)N(C)CC1CC1 | CC[CH-]C(=O)N(C)CC1CC1 | 1561.6 |
| amino | CN(CC1CC1)C(=O)CN | CN(CC1CC1)C(=O)[CH-]N | 1562.4 |
| methoxy | COCC(=O)N(C)CC1CC1 | CO[CH-]C(=O)N(C)CC1CC1 | 1562.7 |

| substituent | molecule | product | deprotonation enthalpy (kJ/mol) |
| --- | --- | --- | --- |
| nitro | O=[N+]([O-])CC(O)CCc1ccccc1 | O=[N+]([O-])[CH-]C(O)CCc1ccccc1 | 1444.0 |
| formyl | O=CCC(O)CCc1ccccc1 | O=C[CH-]C(O)CCc1ccccc1 | 1474.0 |
| acetyl | CC(=O)CC(O)CCc1ccccc1 | CC(=O)[CH-]C(O)CCc1ccccc1 | 1486.5 |
| methylsulfonyl | CS(=O)(=O)CC(O)CCc1ccccc1 | CS(=O)(=O)[CH-]C(O)CCc1ccccc1 | 1499.0 |
| carboxy | O=C(O)CC(O)CCc1ccccc1 | O=C(O)[CH-]C(O)CCc1ccccc1 | 1501.1 |
| cyano | N#CCC(O)CCc1ccccc1 | N#C[CH-]C(O)CCc1ccccc1 | 1509.3 |
| methoxycarbonyl | COC(=O)CC(O)CCc1ccccc1 | COC(=O)[CH-]C(O)CCc1ccccc1 | 1514.5 |
| carbamoyl | NC(=O)CC(O)CCc1ccccc1 | NC(=O)[CH-]C(O)CCc1ccccc1 | 1525.3 |